**Bond lengths and angles of CS/C=C/c1nc(C=O)no1, calculated (gas phase, atoms numbered as in the SMILES, hydrogens last)**

| bond | length (Å) |
| --- | --- |
| C1-S2 | 1.802 |
| S2-C3 | 1.727 |
| C3=C4 | 1.343 |
| C4-C5 | 1.442 |
| C5:N6 | 1.302 |
| N6:C7 | 1.366 |
| C7-C8 | 1.482 |
| C8=O9 | 1.204 |
| C7:N10 | 1.309 |
| N10:O11 | 1.389 |
| O11:C5 | 1.348 |
| C1-H12 | 1.086 |
| C1-H13 | 1.087 |
| C1-H14 | 1.086 |
| C3-H15 | 1.084 |
| C4-H16 | 1.080 |
| C8-H17 | 1.100 |

| angle | value (degrees) |
| --- | --- |
| C1-S2-C3 | 100.1 |
| S2-C3-C4 | 123.9 |
| C3-C4-C5 | 119.9 |
| C4-C5-N6 | 129.3 |
| C4-C5-O11 | 117.4 |
| N6-C5-O11 | 113.3 |
| C5-N6-C7 | 101.7 |
| N6-C7-C8 | 125.6 |
| N6-C7-N10 | 115.4 |
| C8-C7-N10 | 119.0 |
| C7-C8-O9 | 123.2 |
| C7-N10-O11 | 103.2 |
| N10-O11-C5 | 106.5 |